Computed electron affinities of radicals (gas phase, 298.15 K, ±0.02 eV)

| radical | anion | electron affinity (eV) |
| --- | --- | --- |
| O=S1(=O)[CH]CC=C1C1CC1 | O=S1(=O)[CH-]CC=C1C1CC1 | 1.766 |
| CC(C)CC(=O)N[CH]S(C)(=O)=O | CC(C)CC(=O)N[CH-]S(C)(=O)=O | 2.031 |
| CC(C)[CH]C(=O)c1cccc(S)c1 | CC(C)[CH-]C(=O)c1cccc(S)c1 | 2.164 |
| CC(C)[CH]C(=O)NCS(C)(=O)=O | CC(C)[CH-]C(=O)NCS(C)(=O)=O | 2.180 |
| [CH2]C(=O)Oc1cccc2cc(C(C)(C)C)[nH]c12 | [CH2-]C(=O)Oc1cccc2cc(C(C)(C)C)[nH]c12 | 2.496 |
| [CH2]S(=O)(=O)CNC(=O)CC(C)C | [CH2-]S(=O)(=O)CNC(=O)CC(C)C | 2.515 |
| CC(C)CC(=O)c1cccc([S])c1 | CC(C)CC(=O)c1cccc([S-])c1 | 2.654 |
| CC(=O)Oc1cccc2c1[N]C(C(C)(C)C)=C2 | CC(=O)Oc1cccc2cc(C(C)(C)C)[n-]c12 | 2.809 |
| CC(C)CC(=O)[N]CS(C)(=O)=O | CC(C)CC(=O)[N-]CS(C)(=O)=O | 3.604 |